Calculated heats of reaction (isolated molecules, 298.15 K, ±0.7 kcal/mol)

| reaction | type | reaction enthalpy (kcal/mol) | ΔG (kcal/mol) |
| --- | --- | --- | --- |
| Nc1cnccn1 + O=C=O -> Nc1cnc(C(=O)O)cn1 | reverse of the loss of carbon dioxide | 3.3 | 14.2 |
| Nc1ncc(C(F)(F)F)nc1[N+](=O)[O-] + O -> Nc1cnc(C(F)(F)F)cn1 + O[N+](=O)[O-] | reverse of the nitration of the aromatic ring with nitric acid | 27.7 | 26.2 |
| Nc1cnc(C(F)(F)F)c(Cl)n1 + Cl -> Nc1cnc(C(F)(F)F)cn1 + ClCl | reverse of the chlorination of the aromatic ring | 26.6 | 25.9 |